## Reaction enthalpies from bond strengths (calculated, isolated molecules, 298.15 K, bond dissociation enthalpies in kcal/mol, from a machine-learned potential, ±0.5 kcal/mol)

NC(N)C(=O)OCF + OO → O=C(O)OCF + NC(N)O; broken C-C in NC(N)C(=O)OCF 85.4, O-O in OO 50.1; formed C-O in O=C(O)OCF 111.9, C-O in NC(N)O 98.3; ΔH 135.5 - 210.2 = -74.7 kcal/mol